# Calculated deprotonation enthalpies (isolated molecules, 298.15 K, ±1.9 kJ/mol)

## SN1C=CC=CC1

ion formed: atom, deprotonation enthalpy (kJ/mol)
[S-]N1C=CC=CC1: S, 1432.3

## NCCCC(N)=O

[NH-]C(=O)CCCN: N, 1496.2
NCC[CH-]C(N)=O: C, 1551.4

## COc1c[nH]c(S)n1

COc1c[nH]c([S-])n1: S, 1395.6
COc1c[n-]c(S)n1: N, 1432.4

## C=Cc1coc(S)n1

C=Cc1coc([S-])n1: S, 1375.6